# Vibrations of c1ccc(N[C@@H]2c3sncc3C[C@@H]2S[C@@H]2CCCCSC2)cc1, C18H22N2S3 (computed, gas phase, harmonic)

Frequencies (harmonic, cm-1): 19, 29, 37, 40, 55, 68, 82, 97, 152, 164, 174, 175, 202, 222, 249, 267, 270, 335, 342, 350, 364, 410, 410, 431, 475, 499, 508, 533, 544, 571, 580, 621, 625, 653, 661, 671, 677, 699, 715, 738, 744, 772, 792, 809, 820, 831, 831, 880, 893, 896, 899, 912, 925, 929, 972, 974, 988, 993, 1003, 1014, 1014, 1043, 1050, 1053, 1102, 1111, 1119, 1161, 1168, 1171, 1173, 1199, 1206, 1208, 1214, 1221, 1243, 1249, 1255, 1261, 1280, 1291, 1299, 1311, 1316, 1323, 1330, 1352, 1355, 1362, 1372, 1377, 1392, 1399, 1455, 1464, 1465, 1476, 1482, 1486, 1493, 1499, 1534, 1544, 1560, 1641, 1654, 3016, 3019, 3021, 3021, 3031, 3036, 3036, 3038, 3068, 3075, 3084, 3089, 3093, 3096, 3105, 3173, 3180, 3195, 3200, 3202, 3212, 3542
Zero-point energy: 10.096 eV
Entropy at 298.15 K (vibrations below 60 cm^-1 counted as 60): 631.3 J/(mol K)
Rotational constants (GHz): 0.312, 0.150, 0.112